Heats of reaction (computed, isolated molecules, 298.15 K, ±3 kJ/mol)

reaction	reaction enthalpy (kJ/mol)
CS(=O)(=O)c1cc(Br)cc(CO)c1 + C (methane) -> CO (methanol) + Cc1cc(Br)cc(S(C)(=O)=O)c1	17.2
CS(=O)(=O)c1cc(Br)cc(CO)c1 + O[N+](=O)[O-] (nitric acid) -> CS(=O)(=O)c1cc(Br)cc(CO)c1[N+](=O)[O-] + O (water)	-95.5
CS(=O)(=O)c1cc(Br)cc(CO)c1 + ClCl (chlorine) -> CS(=O)(=O)c1cc(Br)cc(C(O)Cl)c1 + Cl (hydrogen chloride)	-135.8
CS(=O)(=O)c1cc(Br)cc(CO)c1 + ClCl (chlorine) -> CS(=O)(=O)c1cc(Br)c(Cl)c(CO)c1 + Cl (hydrogen chloride)	-114.1
CS(=O)(=O)c1cc(Br)cc(CO)c1 + ClCl (chlorine) -> CS(=O)(=O)c1cc(Br)cc(CO)c1Cl + Cl (hydrogen chloride)	-106.7
CS(=O)(=O)c1cc(Br)cc(CO)c1 + Cl (hydrogen chloride) -> CS(=O)(=O)c1cc(Cl)cc(CO)c1 + Br (hydrogen bromide)	4.5
CS(=O)(=O)c1cc(Br)cc(CO)c1 + ClCl (chlorine) -> O=S(=O)(CCl)c1cc(Br)cc(CO)c1 + Cl (hydrogen chloride)	-96.3
CS(=O)(=O)c1cc(Br)cc(CO)c1 -> CS(=O)(=O)c1cc(Br)cc(C=O)c1 + [H][H] (hydrogen)	65.5